**Geometry, computed (gas phase, Å, at the energy minimum)**

17
C7H8F2
H -0.31 -2.01 1.47
H 2.46 0.98 -1.30
C 0.23 -0.84 -0.99
H -1.41 1.27 0.04
F -1.23 -3.22 0.20
F -2.29 -1.86 1.54
C -0.72 0.48 0.33
H -1.98 -0.96 -0.85
C 1.66 1.29 -0.65
C 1.71 2.48 -0.04
C -1.08 -0.92 -0.24
H 0.72 -1.51 -1.67
H 0.91 2.80 0.61
H 2.54 3.15 -0.17
C -1.16 -2.00 0.79
H -0.59 0.52 1.42
C 0.55 0.37 -0.49

Structure: C=CC1=C[C@@H](C(F)F)C1

62
C19H38N4S
H -2.33 -1.66 -2.29
H 1.67 -2.81 2.79
S -0.35 0.26 2.75
H 2.38 1.61 -4.15
H -5.35 -0.60 -0.30
H 0.60 2.94 -2.99
H 4.06 -0.09 1.63
H -4.20 -1.24 1.76
H 0.33 -0.95 0.03
C 1.58 2.78 -2.53
H 1.12 3.68 -0.62
C -3.74 0.68 -0.91
C 2.12 -0.26 0.70
C 1.40 -1.79 3.07
H -4.40 -2.71 -0.55
H 3.55 -1.75 1.28
C 3.21 -0.78 1.64
H 1.79 0.72 1.07
C 2.66 -0.92 3.06
H -1.79 -1.31 -0.09
C -3.14 -1.05 1.57
H 2.42 0.07 3.45
H 0.96 -1.82 4.06
H -4.99 -0.71 -2.01
H 4.09 -1.45 -1.09
H -4.78 1.26 0.86
N 0.99 -1.19 0.76
H -1.34 1.94 1.45
C 1.47 2.72 -1.01
H -2.61 -1.44 2.44
N 3.48 1.27 -2.43
H -3.22 0.84 2.54
C -4.53 -0.63 -1.02
C 2.19 1.51 -3.09
H 3.55 3.13 -0.67
C -2.90 0.47 1.56
C 2.82 2.36 -0.40
H 3.41 -1.35 3.71
C -3.70 -1.91 -0.80
H -3.39 2.27 0.51
C -1.43 0.85 1.43
H 0.73 1.97 -0.73
C 3.34 1.05 -0.99
H 3.96 0.50 -2.86
H 2.48 -2.17 -0.88
N -2.98 -2.37 -1.99
H -1.00 0.54 0.47
H -0.44 -2.02 1.97
C 0.37 -1.31 2.05
C -2.68 -1.79 0.32
H -4.21 1.43 -1.55
C 3.02 -1.32 -1.29
H 4.36 0.87 -0.62
C -3.74 1.23 0.52
N 2.48 -0.10 -0.70
H 1.49 0.67 -2.94
H 2.77 2.33 0.68
H -2.72 0.55 -1.28
H 2.21 3.63 -2.82
H -2.36 -2.81 0.58
H -3.63 -2.51 -2.76
H 2.87 -1.31 -2.37

Structure: CN([C@@H]1CCCCN1)[C@@H]1CCC[C@@H](SC[C@H]2CCC[C@@H](N)CC2)N1